Bond lengths and angles, computed (isolated molecules, atoms numbered as in the SMILES, hydrogens last)

O=C[C@H](/C=C/Cl)[N+](=O)[O-]:

bond	length (Å)
O1=C2	1.200
C2-C3	1.529
C3-C4	1.494
C4=C5	1.330
C5-Cl6	1.715
C3-N7	1.503
N7=O8	1.217
N7-O9	1.222

angle	value (degrees)
O1-C2-C3	121.1
C2-C3-C4	110.1
C2-C3-N7	108.1
C4-C3-N7	109.4
C3-C4-C5	120.5
C4-C5-Cl6	122.4
C3-N7-O8	117.6
C3-N7-O9	116.2
O8-N7-O9	126.2

O=C[C@H](/C=C/Cl)c1ccc(F)cc1:

bond	length (Å)
O1=C2	1.204
C2-C3	1.520
C3-C4	1.503
C4=C5	1.328
C5-Cl6	1.725
C3-C7	1.511
C7:C8	1.392
C8:C9	1.391
C9:C10	1.382
C10-F11	1.341
C10:C12	1.384
C12:C13	1.389
C13:C7	1.396

angle	value (degrees)
O1-C2-C3	124.6
C2-C3-C4	111.3
C2-C3-C7	109.1
C4-C3-C7	115.0
C3-C4-C5	123.6
C4-C5-Cl6	122.2
C3-C7-C8	121.1
C3-C7-C13	119.9
C8-C7-C13	119.0
C7-C8-C9	121.0
C8-C9-C10	118.4
C9-C10-F11	118.9
C9-C10-C12	122.3
F11-C10-C12	118.8

O=C[C@H](/C=C/Cl)c1ccc([N+](=O)[O-])cc1:

bond	length (Å)
O1=C2	1.204
C2-C3	1.522
C3-C4	1.503
C4=C5	1.328
C5-Cl6	1.723
C3-C7	1.510
C7:C8	1.393
C8:C9	1.389
C9:C10	1.384
C10-N11	1.470
N11=O12	1.221
N11-O13	1.222
C10:C14	1.387
C14:C15	1.387
C15:C7	1.397

angle	value (degrees)
O1-C2-C3	124.4
C2-C3-C4	111.3
C2-C3-C7	109.2
C4-C3-C7	114.7
C3-C4-C5	123.7
C4-C5-Cl6	122.2
C3-C7-C8	120.9
C3-C7-C15	119.8
C8-C7-C15	119.3
C7-C8-C9	120.8
C8-C9-C10	118.4
C9-C10-N11	118.8
C9-C10-C14	122.4
N11-C10-C14	118.8

O=C[C@H](/C=C\Cl)c1ccc([N+](=O)[O-])cc1:

bond	length (Å)
O1=C2	1.205
C2-C3	1.518
C3-C4	1.498
C4=C5	1.329
C5-Cl6	1.728
C3-C7	1.518
C7:C8	1.393
C8:C9	1.389
C9:C10	1.385
C10-N11	1.469
N11=O12	1.222
N11-O13	1.222
C10:C14	1.387
C14:C15	1.387
C15:C7	1.397

angle	value (degrees)
O1-C2-C3	124.4
C2-C3-C4	111.9
C2-C3-C7	107.9
C4-C3-C7	112.0
C3-C4-C5	124.6
C4-C5-Cl6	123.0
C3-C7-C8	120.8
C3-C7-C15	119.7
C8-C7-C15	119.5
C7-C8-C9	120.6
C8-C9-C10	118.4
C9-C10-N11	118.8
C9-C10-C14	122.4
N11-C10-C14	118.8